# Vibrations, computed (gas phase, harmonic)

## Nc1cscc1NC(=O)N[C@@H]1C[C@H]2CCN[C@H]2C1, C12H18N4OS

Harmonic vibrations (cm^-1): 22, 32, 36, 77, 88, 99, 113, 186, 205, 234, 241, 266, 275, 305, 352, 376, 429, 448, 458, 474, 513, 539, 559, 580, 587, 592, 655, 697, 705, 708, 716, 776, 800, 806, 826, 829, 853, 871, 881, 903, 914, 927, 946, 958, 999, 1014, 1020, 1047, 1066, 1104, 1123, 1129, 1152, 1164, 1167, 1185, 1205, 1221, 1230, 1233, 1238, 1262, 1296, 1306, 1320, 1325, 1334, 1343, 1360, 1365, 1393, 1398, 1439, 1452, 1478, 1482, 1496, 1503, 1525, 1528, 1586, 1621, 1665, 1761, 2965, 3006, 3027, 3036, 3046, 3052, 3086, 3096, 3102, 3107, 3118, 3247, 3292, 3506, 3538, 3605, 3606, 3614
Zero-point energy: 798.1 kJ/mol
Entropy at 298.15 K (vibrations below 60 cm^-1 counted as 60): 545.5 J/(mol K)
Rotational constants (GHz): 0.791, 0.186, 0.159

## Nc1n[nH]c([C@@H](O)CO)n1, C4H8N4O2

Harmonic vibrations (cm^-1): 31, 96, 155, 164, 258, 289, 330, 362, 384, 447, 506, 517, 573, 617, 640, 679, 750, 792, 830, 904, 986, 1022, 1063, 1091, 1106, 1128, 1182, 1220, 1266, 1290, 1365, 1399, 1414, 1425, 1439, 1496, 1502, 1584, 1594, 1659, 3062, 3073, 3131, 3581, 3680, 3690, 3772, 3794
Zero-point energy: 378.9 kJ/mol
Entropy at 298.15 K (vibrations below 60 cm^-1 counted as 60): 398.4 J/(mol K)
Rotational constants (GHz): 2.641, 0.934, 0.758

## Nc1n[nH]c(Oc2nn[nH]n2)n1, C3H4N8O

Harmonic vibrations (cm^-1): 40, 63, 149, 222, 279, 314, 339, 376, 379, 482, 564, 615, 621, 710, 719, 731, 755, 760, 781, 862, 1019, 1032, 1064, 1091, 1128, 1176, 1183, 1195, 1277, 1313, 1384, 1442, 1510, 1520, 1578, 1600, 1621, 1665, 3582, 3646, 3656, 3693
Zero-point energy: 287.9 kJ/mol
Entropy at 298.15 K (vibrations below 60 cm^-1 counted as 60): 400.1 J/(mol K)
Rotational constants (GHz): 4.175, 0.492, 0.440

## Nc1nc(B(O)O)c(Cl)cc1/N=N/[C@@H](O)OC(=O)c1cocn1, C10H9BClN5O6

Harmonic vibrations (cm^-1): 9, 21, 36, 50, 59, 73, 75, 102, 115, 132, 168, 183, 200, 215, 236, 265, 290, 306, 326, 338, 370, 383, 395, 411, 439, 484, 498, 519, 539, 556, 578, 592, 614, 622, 656, 677, 681, 688, 707, 742, 747, 786, 792, 825, 833, 859, 871, 924, 944, 983, 991, 1001, 1050, 1077, 1085, 1095, 1104, 1146, 1152, 1167, 1188, 1223, 1244, 1273, 1305, 1331, 1340, 1367, 1371, 1412, 1433, 1448, 1461, 1497, 1530, 1562, 1573, 1602, 1622, 1652, 1797, 3090, 3212, 3291, 3309, 3550, 3718, 3769, 3785, 3856
Zero-point energy: 571.8 kJ/mol
Entropy at 298.15 K (vibrations below 60 cm^-1 counted as 60): 632.9 J/(mol K)
Rotational constants (GHz): 0.499, 0.080, 0.080

## Nc1nc(B(O)O)c(Cl)cc1/N=N\[C@@H](O)OC(=O)c1cocn1, C10H9BClN5O6

Harmonic vibrations (cm^-1): 14, 22, 29, 44, 54, 62, 79, 98, 122, 129, 153, 164, 206, 217, 240, 274, 302, 310, 329, 345, 361, 373, 391, 409, 440, 448, 457, 478, 503, 529, 552, 588, 612, 618, 632, 655, 663, 684, 708, 720, 747, 780, 789, 830, 844, 851, 870, 924, 946, 983, 984, 1004, 1031, 1047, 1076, 1086, 1098, 1138, 1146, 1168, 1178, 1182, 1244, 1280, 1322, 1323, 1340, 1366, 1372, 1397, 1433, 1435, 1480, 1484, 1563, 1580, 1594, 1603, 1618, 1656, 1812, 3156, 3198, 3290, 3309, 3591, 3722, 3742, 3786, 3850
Zero-point energy: 569.8 kJ/mol
Entropy at 298.15 K (vibrations below 60 cm^-1 counted as 60): 635.6 J/(mol K)
Rotational constants (GHz): 0.467, 0.107, 0.100

## Nc1nc(Br)ccc1NCN1CC[C@@H]2CCCCC[C@@H]2C1, C16H25BrN4

Harmonic vibrations (cm^-1): 11, 22, 39, 64, 82, 102, 116, 161, 204, 210, 222, 231, 251, 267, 276, 303, 313, 323, 344, 356, 368, 389, 410, 433, 456, 494, 512, 525, 551, 607, 613, 619, 627, 678, 693, 732, 734, 786, 792, 809, 815, 826, 840, 861, 885, 897, 921, 940, 952, 974, 988, 1001, 1016, 1043, 1056, 1066, 1069, 1082, 1095, 1114, 1132, 1146, 1156, 1166, 1168, 1187, 1199, 1204, 1228, 1241, 1246, 1259, 1279, 1288, 1298, 1311, 1314, 1316, 1333, 1346, 1356, 1367, 1372, 1380, 1384, 1392, 1396, 1407, 1408, 1415, 1416, 1440, 1452, 1481, 1486, 1488, 1492, 1494, 1496, 1502, 1508, 1512, 1515, 1524, 1623, 1631, 1658, 2890, 2901, 2950, 2983, 3005, 3014, 3021, 3027, 3029, 3037, 3042, 3056, 3057, 3058, 3061, 3069, 3074, 3074, 3084, 3099, 3218, 3232, 3528, 3560, 3637
Zero-point energy: 1060.4 kJ/mol
Entropy at 298.15 K (vibrations below 60 cm^-1 counted as 60): 597.2 J/(mol K)
Rotational constants (GHz): 0.361, 0.130, 0.106